Conformers of CN[C@H]1C[C@H](C[C@@H](Cc2cnccn2)N(C)C)c2onnc21, calculated (isolated molecules, atoms numbered as in the SMILES, hydrogens last, machine-learned potential, ±0.004 eV):

| conformer | shape | ΔE (eV) |
| --- | --- | --- |
| 1 | C1-N2-C3-C4 -68°; C4-C5-C6-C7 62°; C5-C6-C7-C8 59°; C6-C7-C8-C9 -91°; C7-C8-C9-C10 -66° | 0.000 |
| 2 | C1-N2-C3-C4 179°; C4-C5-C6-C7 82°; C5-C6-C7-C8 174°; C6-C7-C8-C9 -66°; C7-C8-C9-C10 -78° | 0.010 |
| 3 | C1-N2-C3-C4 -178°; C4-C5-C6-C7 62°; C5-C6-C7-C8 65°; C6-C7-C8-C9 173°; C7-C8-C9-C10 70° | 0.033 |